Geometry (computed, isolated molecules, Å, at the energy minimum)

CC(C)(C)/C(=C/c1cc[nH]n1)[C@@H]1CCC[C@@H]1S(C)(=O)=O, C15H24N2O2S

44
C15H24N2O2S
C 1.6608 2.2995 1.8788
C 1.4867 1.7120 0.4703
C 1.3648 2.8637 -0.5378
C 2.7766 0.9623 0.1250
C 0.2060 0.8502 0.4754
C -0.9686 1.5115 0.5447
C -2.3381 1.0299 0.6840
C -3.4370 1.8803 0.9715
C -4.5313 1.0559 1.0323
N -4.0761 -0.1922 0.7874
N -2.7499 -0.2406 0.5685
C 0.1670 -0.6655 0.5508
C 1.2997 -1.5252 1.1225
C 0.6852 -2.9213 1.0340
C -0.0693 -2.9348 -0.3137
C -0.2488 -1.4534 -0.7171
S 0.6970 -1.0741 -2.1795
C -0.1825 -1.9546 -3.4396
O 0.5744 0.3260 -2.4774
O 2.0110 -1.6532 -2.0789
H 0.8227 2.9449 2.1414
H 1.7252 1.5076 2.6268
H 2.5796 2.8874 1.9265
H 1.2212 2.4731 -1.5432
H 0.5433 3.5391 -0.3065
H 2.2829 3.4527 -0.5156
H 2.7009 0.3995 -0.8023
H 3.5722 1.6981 0.0014
H 3.0845 0.2926 0.9238
H -0.9357 2.5927 0.5311
H -3.4129 2.9453 1.1170
H -5.5709 1.2505 1.2249
H -4.6055 -1.0419 0.7447
H -0.6883 -0.8742 1.2021
H 2.1901 -1.4865 0.5029
H 1.5635 -1.2420 2.1412
H 1.4303 -3.7124 1.0879
H -0.0175 -3.0681 1.8549
H 0.5115 -3.4734 -1.0607
H -1.0395 -3.4211 -0.2309
H -1.2743 -1.2008 -0.9829
H -1.1862 -1.5470 -3.5197
H 0.3745 -1.7762 -4.3566
H -0.1991 -3.0159 -3.2093

Rotational constants (GHz): 0.384, 0.278, 0.221

C#C[C@@H]1CCC=C[C@@H]1c1ccc([N+](=O)[O-])cc1, C14H13NO2

30
C14H13NO2
C -2.0621 2.6289 0.2874
C -1.4048 1.8534 0.9358
C -0.5889 0.9279 1.7178
C 0.8650 1.3959 1.8164
C 1.6216 0.5416 2.8261
C 1.3112 -0.9187 2.6781
C 0.3033 -1.3926 1.9431
C -0.6614 -0.5258 1.1810
C -0.4502 -0.6166 -0.3167
C -1.5494 -0.5235 -1.1741
C -1.3920 -0.5719 -2.5506
C -0.1118 -0.7158 -3.0631
N 0.0673 -0.7666 -4.5184
O 1.2057 -0.8899 -4.9467
O -0.9330 -0.6815 -5.2162
C 1.0018 -0.8199 -2.2468
C 0.8214 -0.7734 -0.8702
H -2.6392 3.3120 -0.2849
H -0.9990 0.8981 2.7321
H 0.8922 2.4456 2.1051
H 1.3261 1.3234 0.8298
H 1.3696 0.8564 3.8435
H 2.6966 0.6998 2.7228
H 1.9440 -1.6183 3.2108
H 0.1547 -2.4628 1.8666
H -1.6742 -0.8867 1.3770
H -2.5392 -0.4041 -0.7558
H -2.2322 -0.5003 -3.2228
H 1.9785 -0.9401 -2.6877
H 1.6782 -0.8744 -0.2193

Rotational constants (GHz): 0.947, 0.273, 0.241

CN(C)c1cccc(CC(=O)[C@H]2C[C@@H](C)C2)n1, C14H20N2O

37
C14H20N2O
C 2.3581 -1.1134 2.1360
N 2.2206 0.3282 2.2256
C 1.9405 0.8672 3.5381
C 1.7405 0.9993 1.1251
C 1.2696 2.3253 1.2136
C 0.8579 2.9533 0.0546
C 0.8961 2.2709 -1.1570
C 1.3465 0.9574 -1.1464
C 1.3207 0.1344 -2.4055
C -0.0402 -0.5098 -2.6349
O -0.5811 -0.4559 -3.7186
C -0.6869 -1.1686 -1.4488
C -1.6131 -0.2483 -0.5984
C -2.5809 -1.4428 -0.4516
C -4.0672 -1.1739 -0.4977
C -1.9027 -2.0808 -1.6846
N 1.7571 0.3333 -0.0372
H 2.9116 -1.4596 3.0053
H 2.8998 -1.3778 1.2352
H 1.3866 -1.6197 2.1090
H 0.8672 0.9057 3.7579
H 2.3498 1.8704 3.6385
H 2.4223 0.2382 4.2812
H 1.2318 2.8477 2.1552
H 0.4996 3.9726 0.0976
H 0.5721 2.7320 -2.0785
H 2.0558 -0.6665 -2.3115
H 1.5523 0.7360 -3.2817
H 0.0695 -1.6216 -0.8080
H -1.1877 0.2021 0.2967
H -2.0546 0.5293 -1.2244
H -2.3212 -2.0100 0.4445
H -4.3920 -0.5965 0.3686
H -4.6366 -2.1037 -0.5144
H -4.3214 -0.6082 -1.3950
H -1.7337 -3.1554 -1.6821
H -2.4067 -1.7910 -2.6065

Rotational constants (GHz): 0.646, 0.313, 0.269

CN(C)c1cccc(CC(=O)[C@H]2C[C@H](C)C2)n1, C14H20N2O

37
C14H20N2O
C -0.4262 2.4065 -1.8452
N -1.5289 2.3046 -0.9077
C -2.8549 2.2343 -1.4814
C -1.2995 1.6744 0.2932
C -2.3594 1.2411 1.1158
C -2.0509 0.6575 2.3289
C -0.7211 0.4941 2.7039
C 0.2586 0.9296 1.8215
C 1.7147 0.7001 2.1220
C 2.1875 -0.6674 1.6449
O 2.8451 -1.3862 2.3659
C 1.7654 -1.0826 0.2637
C 2.4405 -2.3097 -0.3739
C 1.0523 -2.7934 -0.8561
C 0.7386 -2.3843 -2.2828
C 0.4110 -1.8530 0.1910
N -0.0189 1.5053 0.6465
H -0.7138 3.0915 -2.6389
H 0.4530 2.7896 -1.3402
H -0.1699 1.4374 -2.2884
H -3.5892 2.6854 -0.8165
H -3.1666 1.2060 -1.6977
H -2.8595 2.7982 -2.4098
H -3.3880 1.3591 0.8167
H -2.8473 0.3215 2.9784
H -0.4491 0.0302 3.6406
H 2.2993 1.4533 1.5907
H 1.9217 0.7681 3.1876
H 1.7370 -0.2126 -0.3914
H 3.1924 -2.1204 -1.1387
H 2.8581 -2.9498 0.4005
H 0.8499 -3.8545 -0.7157
H 0.9268 -1.3188 -2.4309
H 1.3578 -2.9334 -2.9923
H -0.3073 -2.5755 -2.5247
H 0.2064 -2.3654 1.1305
H -0.4660 -1.2809 -0.1101

Rotational constants (GHz): 0.626, 0.356, 0.278